**Bonds broken and formed (calculated, isolated molecules, 298.15 K, bond dissociation enthalpies in kJ/mol, machine-learned potential, ±2 kJ/mol)**

CC(C)COC(=O)c1cccc(C(C)(C)C)c1 + S (hydrogen sulfide) → CC(C)S + COC(=O)c1cccc(C(C)(C)C)c1: ΔH 27.0 kJ/mol
  broken: C-C in CC(C)COC(=O)c1cccc(C(C)(C)C)c1 369.3, S-H in S (hydrogen sulfide) 380.5
  formed: C-S in CC(C)S 308.3, C-H in COC(=O)c1cccc(C(C)(C)C)c1 414.5

COP(=O)(O)OCC1CC1 + O (water) → OCC1CC1 (hydroxymethylcyclopropane) + COP(=O)(O)O (methyl phosphate): ΔH 12.7 kJ/mol
  broken: C-O in COP(=O)(O)OCC1CC1 379.0, O-H in O (water) 496.4
  formed: C-O in OCC1CC1 (hydroxymethylcyclopropane) 384.6, O-H in COP(=O)(O)O (methyl phosphate) 478.1